Calculated bond lengths and angles (gas phase, atoms numbered as in the SMILES, hydrogens last)

FC(F)[C@@H]1CC[C@@H](S)C1

bond,length (Å)
F1-C2,1.365
C2-F3,1.361
C2-C4,1.504
C4-C5,1.548
C5-C6,1.533
C6-C7,1.528
C7-S8,1.824
C7-C9,1.526
C9-C4,1.541
C2-H10,1.090
C4-H11,1.089
C5-H12,1.088
C5-H13,1.089
C6-H14,1.089
C6-H15,1.091
C7-H16,1.087
S8-H17,1.337
C9-H18,1.087
C9-H19,1.092

angle,value (degrees)
F1-C2-F3,106.5
F1-C2-C4,110.7
F3-C2-C4,110.5
C2-C4-C5,111.7
C2-C4-C9,111.9
C5-C4-C9,106.1
C4-C5-C6,105.2
C5-C6-C7,104.2
C6-C7-S8,107.8
C6-C7-C9,102.5
S8-C7-C9,112.6
C7-C9-C4,105.0

N/C=C/C=C/c1ccco1

bond,length (Å)
N1-C2,1.387
C2=C3,1.345
C3-C4,1.441
C4=C5,1.347
C5-C6,1.440
C6:C7,1.365
C7:C8,1.429
C8:C9,1.355
C9:O10,1.361
O10:C6,1.365
N1-H11,1.005
N1-H12,1.006
C2-H13,1.083
C3-H14,1.085
C4-H15,1.084
C5-H16,1.083
C7-H17,1.076
C8-H18,1.075
C9-H19,1.074

angle,value (degrees)
N1-C2-C3,125.6
C2-C3-C4,122.4
C3-C4-C5,124.1
C4-C5-C6,124.7
C5-C6-C7,131.9
C5-C6-O10,118.5
C7-C6-O10,109.7
C6-C7-C8,106.6
C7-C8-C9,106.0
C8-C9-O10,110.7
C9-O10-C6,107.1

N/C=C\C=C/c1ccco1

bond,length (Å)
N1-C2,1.386
C2=C3,1.350
C3-C4,1.443
C4=C5,1.353
C5-C6,1.440
C6:C7,1.367
C7:C8,1.427
C8:C9,1.355
C9:O10,1.359
O10:C6,1.366
N1-H11,1.005
N1-H12,1.004
C2-H13,1.081
C3-H14,1.077
C4-H15,1.084
C5-H16,1.082
C7-H17,1.076
C8-H18,1.075
C9-H19,1.074

angle,value (degrees)
N1-C2-C3,126.8
C2-C3-C4,123.6
C3-C4-C5,128.2
C4-C5-C6,129.4
C5-C6-C7,129.9
C5-C6-O10,120.7
C7-C6-O10,109.4
C6-C7-C8,106.8
C7-C8-C9,105.9
C8-C9-O10,110.8
C9-O10-C6,107.1

N/C=C\C=C\c1ccco1

bond,length (Å)
N1-C2,1.386
C2=C3,1.348
C3-C4,1.442
C4=C5,1.349
C5-C6,1.438
C6:C7,1.365
C7:C8,1.429
C8:C9,1.355
C9:O10,1.361
O10:C6,1.365
N1-H11,1.006
N1-H12,1.004
C2-H13,1.081
C3-H14,1.081
C4-H15,1.084
C5-H16,1.083
C7-H17,1.076
C8-H18,1.075
C9-H19,1.074

angle,value (degrees)
N1-C2-C3,126.4
C2-C3-C4,124.9
C3-C4-C5,123.7
C4-C5-C6,124.7
C5-C6-C7,131.9
C5-C6-O10,118.5
C7-C6-O10,109.7
C6-C7-C8,106.6
C7-C8-C9,106.0
C8-C9-O10,110.7
C9-O10-C6,107.0

CC(=O)NN1C[C@@H](F)CC1=O

bond,length (Å)
C1-C2,1.503
C2=O3,1.210
C2-N4,1.386
N4-N5,1.378
N5-C6,1.453
C6-C7,1.522
C7-F8,1.391
C7-C9,1.519
C9-C10,1.513
C10=O11,1.207
C10-N5,1.382
C1-H12,1.088
C1-H13,1.086
C1-H14,1.087
N4-H15,1.007
C6-H16,1.087
C6-H17,1.091
C7-H18,1.086
C9-H19,1.086
C9-H20,1.090

angle,value (degrees)
C1-C2-O3,124.0
C1-C2-N4,114.7
O3-C2-N4,121.3
C2-N4-N5,117.0
N4-N5-C6,119.9
N4-N5-C10,118.8
C6-N5-C10,113.3
N5-C6-C7,101.9
C6-C7-F8,108.8
C6-C7-C9,104.9
F8-C7-C9,109.0
C7-C9-C10,104.8
C9-C10-O11,128.7
C9-C10-N5,106.7